Relaxed molecules, calculated positions (Å). Atoms in the order of the SMILES, hydrogens last

{"atoms": ["O", "C", "C", "C", "C", "C", "C", "F", "H", "H", "H", "H", "H", "H", "H", "H", "H"],
 "positions": [[0.007, -1.992, -1.259], [0.135, -1.634, 0.105], [-0.876, -0.61, 0.525], [-0.608, 0.255, 1.72], [-0.583, 0.866, 0.347], [0.706, 1.337, -0.219], [1.004, 1.326, -1.51], [0.137, 0.828, -2.42], [-0.013, -1.183, -1.776], [-0.007, -2.555, 0.668], [1.144, -1.264, 0.32], [-1.904, -0.901, 0.355], [0.348, 0.13, 2.209], [-1.428, 0.497, 2.379], [-1.44, 1.47, 0.078], [1.462, 1.747, 0.437], [1.915, 1.681, -1.964]]}

SMILES: OC[C@H]1C[C@H]1/C=C\F


{"atoms": ["C", "O", "C", "O", "C", "C", "C", "C", "C", "C", "O", "C", "C", "C", "H", "H", "H", "H", "H", "H", "H", "H", "H", "H", "H", "H"],
 "positions": [[1.924, 3.44, 4.29], [1.385, 3.067, 3.019], [1.234, 1.739, 2.851], [1.522, 0.928, 3.698], [0.682, 1.442, 1.518], [0.463, 0.171, 1.157], [-0.076, -0.299, -0.114], [-0.5, 0.566, -1.135], [-1.004, 0.074, -2.32], [-1.1, -1.307, -2.526], [-1.607, -1.686, -3.725], [-1.725, -3.078, -3.96], [-0.688, -2.184, -1.529], [-0.184, -1.669, -0.337], [1.97, 4.523, 4.281], [1.281, 3.089, 5.092], [2.916, 3.013, 4.419], [0.477, 2.286, 0.876], [0.715, -0.591, 1.887], [-0.439, 1.637, -0.997], [-1.334, 0.737, -3.107], [-2.14, -3.176, -4.958], [-0.752, -3.568, -3.919], [-2.399, -3.542, -3.238], [-0.752, -3.253, -1.661], [0.134, -2.355, 0.438]]}

SMILES: COC(=O)/C=C/c1ccc(OC)cc1


{"atoms": ["C", "C", "O", "C", "O", "C", "O", "O", "C", "C", "C", "C", "C", "S", "H", "H", "H", "H", "H", "H", "H", "H", "H", "H"],
 "positions": [[0.44, 3.161, 3.145], [0.068, 1.735, 2.844], [-1.004, 1.256, 3.117], [1.148, 0.923, 2.15], [0.687, -0.354, 1.757], [-0.174, -0.31, 0.734], [-0.456, 0.678, 0.106], [-0.635, -1.538, 0.532], [-1.516, -1.663, -0.606], [-0.762, -1.782, -1.884], [-0.406, -0.779, -2.746], [0.337, -1.25, -3.86], [0.533, -2.603, -3.819], [-0.182, -3.303, -2.436], [-0.261, 3.584, 3.856], [1.457, 3.231, 3.529], [0.4, 3.731, 2.216], [1.531, 1.481, 1.296], [1.963, 0.743, 2.851], [-2.09, -2.56, -0.395], [-2.176, -0.8, -0.636], [-0.663, 0.254, -2.567], [0.708, -0.62, -4.653], [1.057, -3.219, -4.53]]}

SMILES: CC(=O)COC(=O)OCc1cccs1


{"atoms": ["C", "C", "C", "C", "F", "C", "N", "O", "H", "H", "H", "H", "H", "H", "H", "H"],
 "positions": [[-1.853, 1.168, 0.609], [-1.467, 0.284, -0.311], [-0.286, 0.492, -1.208], [0.868, -0.437, -0.871], [0.453, -1.763, -1.005], [1.383, -0.183, 0.537], [1.336, -1.237, 1.373], [1.805, 0.918, 0.832], [-1.321, 2.099, 0.747], [-2.704, 0.978, 1.247], [-2.007, -0.648, -0.422], [0.087, 1.512, -1.113], [-0.557, 0.32, -2.25], [1.698, -0.289, -1.561], [0.937, -2.106, 1.076], [1.629, -1.108, 2.324]]}

SMILES: C=CC[C@H](F)C(N)=O


{"atoms": ["C", "S", "C", "C", "O", "C", "O", "H", "H", "H", "H", "H", "H"],
 "positions": [[0.871, 0.181, -1.667], [-0.904, 0.392, -1.438], [-1.005, 0.228, 0.338], [-0.521, -1.052, 1.027], [0.472, -0.28, 1.775], [0.099, 0.889, 1.166], [0.573, 1.966, 1.301], [1.209, -0.787, -1.304], [1.046, 0.231, -2.739], [1.419, 0.982, -1.176], [-2.0, 0.554, 0.636], [-0.035, -1.776, 0.381], [-1.223, -1.53, 1.704]]}

SMILES: CS[C@H]1COC1=O


{"atoms": ["C", "P", "C", "C", "C", "O", "C", "C", "O", "C", "N", "H", "H", "H", "H", "H", "H", "H", "H", "H", "H", "H", "H"],
 "positions": [[1.399, 1.775, 2.446], [0.678, 1.358, 0.81], [2.144, 0.618, -0.001], [-0.204, -0.207, 1.329], [-0.657, -0.961, 0.121], [-0.082, -1.963, -0.262], [-1.842, -0.403, -0.641], [-1.868, -0.87, -2.097], [-1.997, -2.259, -2.222], [-0.657, -0.364, -2.788], [0.3, 0.053, -3.285], [1.957, 0.939, 2.87], [2.071, 2.624, 2.324], [0.609, 2.068, 3.135], [2.591, -0.171, 0.604], [2.879, 1.407, -0.162], [1.868, 0.216, -0.974], [0.454, -0.84, 1.923], [-1.066, 0.109, 1.922], [-2.755, -0.749, -0.15], [-1.828, 0.687, -0.588], [-2.729, -0.43, -2.598], [-1.265, -2.637, -1.714]]}

SMILES: CP(C)CC(=O)C[C@H](O)C#N